## Acidities, calculated (isolated molecules, 298.15 K, ±0.7 kcal/mol)

### CN(C)c1ccc2nc(N)[nH]c2c1

ion formed	atom	deprotonation enthalpy (kcal/mol)
CN(C)c1ccc2nc(N)[n-]c2c1	N	340.5
CN(C)c1ccc2nc([NH-])[nH]c2c1	N	350.5

### NC(=O)N(C(=O)COCc1cnc2ccccc2n1)c1nnno1

ion formed	atom	deprotonation enthalpy (kcal/mol)
NC(=O)N(C(=O)[CH-]OCc1cnc2ccccc2n1)c1nnno1	C	335.1